Bond strengths, calculated (isolated molecules, 298.15 K, from a machine-learned potential, ±0.4 kcal/mol)

CCCB(C)C

bond	radicals formed	bond dissociation enthalpy (kcal/mol)
C-B	C[B]CCC + methyl radical ([CH3])	103.2
C-H	[CH2]CCB(C)C + hydrogen atom ([H])	101.3
C-B	[CH2]CC + C[B]C	100.7
C-H	[CH2]B(C)CCC + hydrogen atom ([H])	96.2
C-H	C[CH]CB(C)C + hydrogen atom ([H])	94.4
C-H	CC[CH]B(C)C + hydrogen atom ([H])	91.4
C-C	methyl radical ([CH3]) + [CH2]CB(C)C	85.4
C-C	ethyl radical ([CH2]C) + [CH2]B(C)C	81.0

COCCB(C)C

bond	radicals formed	bond dissociation enthalpy (kcal/mol)
C-B	C[B]CCOC + methyl radical ([CH3])	103.8
C-B	[CH2]COC + C[B]C	102.4
C-H	[CH2]B(C)CCOC + hydrogen atom ([H])	96.0
C-H	[CH2]OCCB(C)C + hydrogen atom ([H])	95.9
C-H	COC[CH]B(C)C + hydrogen atom ([H])	92.4
C-H	CO[CH]CB(C)C + hydrogen atom ([H])	91.4
C-O	methyl radical ([CH3]) + CB(C)CC[O]	84.2
C-O	methoxy radical (C[O]) + [CH2]CB(C)C	82.7
C-C	[CH2]OC + [CH2]B(C)C	79.8

COc1ccc(CB(C)C)cc1

bond	radicals formed	bond dissociation enthalpy (kcal/mol)
C-H	COc1[c]cc(CB(C)C)cc1 + hydrogen atom ([H])	111.9
C-H	COc1c[c]c(CB(C)C)cc1 + hydrogen atom ([H])	111.6
C-B	C[B]Cc1ccc(OC)cc1 + methyl radical ([CH3])	103.8
C-O	methoxy radical (C[O]) + CB(C)Cc1cc[c]cc1	101.0
C-H	[CH2]Oc1ccc(CB(C)C)cc1 + hydrogen atom ([H])	96.9
C-C	COc1cc[c]cc1 + [CH2]B(C)C	96.8
C-H	[CH2]B(C)Cc1ccc(OC)cc1 + hydrogen atom ([H])	96.1
C-B	[CH2]c1ccc(OC)cc1 + C[B]C	89.4
C-H	COc1ccc([CH]B(C)C)cc1 + hydrogen atom ([H])	82.9
C-O	methyl radical ([CH3]) + CB(C)Cc1ccc([O])cc1	62.0